One bond to hydrogen stretched or pressed, calculated positions (Å) and forces (eV/Å, ±0.009). Atoms in the order of the SMILES, hydrogens last

molecule                 bond     relaxed length (Å)  length (Å)  force on H, away from its neighbour (eV/Å)  energy above the relaxed shape (eV)
COC(=O)[C@](N)(O)CC1CC1  C11–H23  1.079               1.403       -4.720                                      1.035

COC(=O)[C@](N)(O)CC1CC1

atom x y z Fx Fy Fz
C1 0.385 -2.000 2.159 -0.001 -0.029 -0.006
O2 -0.241 -1.492 0.973 -0.027 0.011 0.039
C3 0.592 -1.263 -0.032 0.047 0.001 -0.028
O4 1.780 -1.484 0.005 -0.014 -0.004 -0.011
C5 -0.099 -0.684 -1.272 0.007 0.007 0.005
N6 -1.066 -1.646 -1.741 -0.015 -0.004 -0.018
O7 0.910 -0.410 -2.222 0.026 -0.004 0.017
C8 -0.822 0.619 -0.930 0.037 -0.060 0.017
C9 0.093 1.669 -0.366 0.197 0.009 0.030
C10 -0.494 2.806 0.416 0.188 0.065 0.095
C11 0.314 1.750 1.121 3.740 1.135 1.186
H12 0.873 -2.947 1.949 -0.004 0.014 0.000
H13 -0.417 -2.131 2.876 -0.009 0.001 -0.001
H14 1.120 -1.289 2.526 0.015 0.014 0.000
H15 -1.580 -1.238 -2.513 0.007 -0.010 0.011
H16 -0.585 -2.457 -2.111 -0.002 0.005 0.003
H17 1.739 -0.736 -1.846 -0.025 0.011 -0.008
H18 -1.270 0.976 -1.861 -0.001 0.020 -0.002
H19 -1.628 0.398 -0.232 -0.019 -0.005 0.014
H20 0.946 1.905 -0.987 -0.030 0.012 -0.014
H21 -1.562 2.801 0.573 -0.021 -0.004 0.050
H22 -0.056 3.785 0.297 -0.016 0.003 -0.025
H23 1.593 2.094 1.584 -4.310 -1.199 -1.506
H24 -0.227 1.051 1.742 0.232 0.014 0.151